Bond dissociation enthalpy by substituent (computed, isolated molecules, 298.15 K, machine-learned potential, ±0.5 kcal/mol)

| substituent | molecule | product | bond dissociation enthalpy (kcal/mol) |
| --- | --- | --- | --- |
| hydroxy | CCCC(O)C(=O)O | [CH2]CC + O=C(O)[CH]O | 75.5 |
| methyl | CCCC(C)C(=O)O | [CH2]CC + C[CH]C(=O)O | 81.8 |
| isopropyl | CCCC(C(=O)O)C(C)C | [CH2]CC + CC(C)[CH]C(=O)O | 82.0 |
| trimethylsilyl | CCCC(C(=O)O)[Si](C)(C)C | [CH2]CC + C[Si](C)(C)[CH]C(=O)O | 83.9 |
| H | CCCCC(=O)O | [CH2]CC + [CH2]C(=O)O | 86.1 |

| substituent | molecule | product | bond dissociation enthalpy (kcal/mol) |
| --- | --- | --- | --- |
| trimethylsilyl | Cc1ccc(CC(CN)[Si](C)(C)C)cc1 | Cc1ccc([CH]C(CN)[Si](C)(C)C)cc1 + [H] | 84.8 |
| H | Cc1ccc(CCCN)cc1 | Cc1ccc([CH]CCN)cc1 + [H] | 87.5 |
| allyl | C=CCC(CN)Cc1ccc(C)cc1 | C=CCC([CH]c1ccc(C)cc1)CN + [H] | 88.0 |
| hydroxymethyl | Cc1ccc(CC(CN)CO)cc1 | Cc1ccc([CH]C(CN)CO)cc1 + [H] | 88.1 |
| fluoro | Cc1ccc(CC(F)CN)cc1 | Cc1ccc([CH]C(F)CN)cc1 + [H] | 90.5 |

| substituent | molecule | product | bond dissociation enthalpy (kcal/mol) |
| --- | --- | --- | --- |
| benzyl | CC(CCc1ccccc1)CN(C)C | CC([CH]N(C)C)CCc1ccccc1 + [H] | 91.4 |
| methyl | CCC(C)CN(C)C | CCC(C)[CH]N(C)C + [H] | 92.1 |
| formyl | CC(CC=O)CN(C)C | CC([CH]N(C)C)CC=O + [H] | 92.8 |
| phenyl | CC(Cc1ccccc1)CN(C)C | CC([CH]N(C)C)Cc1ccccc1 + [H] | 92.8 |
| carboxy | CC(CC(=O)O)CN(C)C | CC([CH]N(C)C)CC(=O)O + [H] | 93.2 |